Tautomeric equilibria (computed, gas phase, 298.15 K, ±1.7 kJ/mol):

tautomer A,tautomer B,ΔH (A to B) (kJ/mol),ΔG (A to B) (kJ/mol),B at equilibrium (%)
NCCC(N)CC(N)=O,NCCC(N)C=C(N)O,85.0,87.4,<1
NCCC(N)CC(N)=O,N=C(O)CC(N)CCN,57.7,54.9,<1
NCCC(N)C[N+](=O)[O-],NCCC(N)C=[N+]([O-])O,54.6,54.1,<1